## Calculated enthalpies of isomers (gas phase, 298.15 K, machine-learned potential, ±0.2 kcal/mol)

### C9H15NO

isomer: relative enthalpy (kcal/mol)
C=C[C@@H](CC(C)=O)N/C=C/C: 0.3
C=C[C@@H](CC(C)=O)N/C=C\C: 0.0

### C17H32O2S2

C[C@@H]([C@@H]1CCC[C@@H](S(=O)(=O)C2CCSCC2)C1)C(C)(C)C: 5.8
C[C@@H]([C@H]1CCC[C@@H](S(=O)(=O)C2CCSCC2)C1)C(C)(C)C: 0.0
C[C@@H]([C@@H]1CCC[C@H](S(=O)(=O)C2CCSCC2)C1)C(C)(C)C: 0.0

### C10H19N5O4

C=C(OC)N1CN[C@@H](C(=O)N[C@@H]2CCO2)[C@]1(N)NO: 2.1
C=C(OC)N1CN[C@@H](C(=O)N[C@@H]2CCO2)[C@@]1(N)NO: 1.3
C=C(OC)N1CN[C@@H](C(=O)N[C@H]2CCO2)[C@@]1(N)NO: 0.7
C=C(OC)N1CN[C@@H](C(=O)N[C@H]2CCO2)[C@]1(N)NO: 0.0

### C4H9BO2S

CS[C@@H]1C[C@H]1B(O)O: 1.9
CS[C@@H]1C[C@@H]1B(O)O: 0.0